# Calculated geometry (isolated molecules, Å, at the energy minimum)

24
C7H13NO3
C -1.14 0.78 -0.26
C -1.12 1.23 -1.71
H -2.06 0.95 -2.19
H 1.03 -0.26 2.88
C 0.37 -0.37 0.85
C 0.13 1.13 0.55
H 0.92 1.61 -0.04
O 2.00 -0.65 -0.94
H -0.67 -1.30 -0.90
H -0.73 -0.27 2.67
N 0.04 0.67 -2.42
O 2.40 -1.64 1.00
C 1.68 -0.94 0.32
C 0.21 -0.71 2.32
H -1.06 2.32 -1.74
H -0.03 1.72 1.45
H 1.32 -0.10 -1.39
H -2.06 1.14 0.21
O 0.13 -2.10 2.55
C -0.88 -0.73 -0.01
H -0.24 -0.14 -2.96
H -1.64 -1.25 0.57
H 0.40 1.34 -3.09
H 0.99 -2.45 2.29

Structure: NC[C@H]1C[C@@](CO)(C(=O)O)C1

32
C9H15F3N2O3
H -2.18 -0.05 0.58
O -2.86 -0.10 -1.38
C -0.00 -0.34 -1.21
H -3.77 -0.25 -1.12
N -0.10 1.67 0.26
C -2.20 0.58 -0.32
H -0.45 -3.69 -0.64
H 2.03 -2.18 -1.06
F 1.50 2.62 -1.11
H -0.45 -1.50 0.55
C 1.17 -2.46 -0.44
O -0.55 -0.37 3.10
H 0.89 -0.02 -1.76
F -0.35 3.65 -0.78
C -0.79 0.90 -0.79
C 0.52 0.92 1.35
O 2.46 0.02 0.21
H 1.52 -0.91 1.81
N 0.38 -3.44 -1.17
H 1.22 1.59 1.85
H -0.63 -0.92 -1.89
H 0.07 -3.07 -2.05
F 1.10 3.49 0.82
C 1.28 -0.34 0.91
H -1.30 1.41 2.52
C -0.54 0.62 2.41
H 3.09 0.40 0.83
C 0.53 2.83 -0.19
H 1.57 -2.94 0.45
H -0.89 1.55 -1.65
C 0.43 -1.19 -0.02
H -2.70 1.52 -0.07

Structure: NC[C@@H]1C[C@@H](CO)N(C(F)(F)F)[C@@H](C=O)[C@@H]1O

32
C9H15F3N2O3
C -2.51 1.46 -0.56
H -1.81 -0.22 0.43
H 1.87 -1.50 0.24
H 1.52 1.46 2.57
O -2.63 2.57 -0.12
C 0.15 -1.23 -1.02
H 0.57 -1.58 -1.95
N -0.85 -0.19 -1.39
C 1.25 -0.68 -0.12
H 2.27 -0.69 3.24
C -1.35 0.54 -0.21
N 2.74 -0.31 2.43
H -1.43 2.43 1.54
C -0.25 1.19 0.64
F -1.42 1.46 -2.82
H 0.12 -3.22 -0.26
H 0.21 -0.53 1.76
C 1.91 0.75 1.84
H -2.01 -2.12 -1.66
O -1.61 -2.89 -1.26
H 0.25 1.98 0.06
F 0.66 1.30 -2.34
F -0.27 -0.20 -3.56
O -0.83 1.73 1.82
H -1.00 -2.16 0.58
C 0.75 0.13 1.07
C -0.59 -2.41 -0.40
H 2.53 1.31 1.14
H 1.91 -0.04 -0.72
H 3.61 0.08 2.76
H -3.28 1.01 -1.20
C -0.47 0.58 -2.50

Structure: NC[C@@H]1C[C@@H](CO)N(C(F)(F)F)[C@H](C=O)[C@H]1O

39
C14H18F4N2O
H 1.55 -1.46 -0.27
H 3.03 -0.73 1.63
H -3.05 -3.34 -2.37
H 4.41 -2.27 -0.26
C 3.42 -0.86 0.62
F 0.59 5.28 1.08
H -0.29 0.30 2.41
C -1.92 -1.94 1.41
F 3.22 1.49 -1.86
H -4.20 -2.21 -2.52
C -0.03 -0.12 1.44
H 4.18 -0.09 0.47
C -3.40 -2.31 -0.63
H -3.79 -1.32 -0.38
C 0.62 3.28 -0.13
C 2.18 1.73 -1.04
C 0.12 2.23 0.62
F 0.34 5.40 -1.08
H 2.73 -0.81 -1.40
H -4.07 -3.05 -0.18
C -2.02 -2.47 -0.03
F -0.91 2.50 1.45
H -1.66 -3.49 -0.20
H -1.21 -2.49 2.03
C 0.61 0.94 0.58
N -1.06 -1.44 -0.46
C 1.69 3.02 -0.99
C 0.04 4.65 0.01
H -2.03 0.13 0.67
H -1.04 4.65 0.14
C 2.31 -0.69 -0.40
H 0.66 -0.95 1.60
O 3.99 -2.15 0.59
C 1.68 0.67 -0.29
H -1.33 -0.98 -1.32
N -3.31 -2.40 -2.09
H 2.11 3.79 -1.60
C -1.30 -0.67 0.79
H -2.86 -1.81 1.95

Structure: NC[C@@H]1C[C@@H](Cc2c(F)c(C(F)F)cc(F)c2CCO)N1

45
C15H21ClF3N3O2
C 1.31 -1.02 -2.95
C -3.59 2.17 0.20
C -0.84 1.57 0.06
H 2.03 -3.39 1.72
F 1.15 -2.35 -2.98
H 4.06 -2.23 0.97
C -2.65 3.32 0.05
H -1.69 0.13 -1.27
H -0.58 3.61 -0.53
C 2.10 -2.02 0.09
N 0.04 -3.04 0.96
C 3.49 -1.48 0.43
N -5.32 1.01 0.54
H -6.28 0.84 0.73
H 1.29 -1.84 2.09
H 0.69 0.08 1.17
C -3.19 0.82 0.10
O 0.47 1.34 -0.44
H -1.50 -0.48 0.37
H 4.03 -1.27 -0.50
C 1.27 -0.94 -0.60
C 1.39 -2.59 1.31
H 0.09 -3.80 0.29
H 3.01 -0.39 2.23
H -0.43 -3.41 1.77
F 2.04 -0.67 -4.00
H -0.78 1.74 1.15
C 1.19 0.34 0.23
C -1.79 0.40 -0.21
C 3.41 -0.20 1.24
H -4.53 -0.96 0.36
H 3.07 1.14 -0.41
H 2.51 1.76 1.15
H 0.27 -1.30 -0.81
O 1.92 -0.59 -1.85
Cl 5.07 0.42 1.54
C -4.34 0.10 0.33
H 2.22 -2.83 -0.64
C -1.35 2.84 -0.60
H -2.44 3.75 1.03
H -3.11 4.11 -0.54
C 2.59 0.87 0.53
N -4.88 2.28 0.47
H -1.51 2.63 -1.66
F 0.09 -0.50 -3.11

Structure: NC[C@@H]1C[C@@H](Cl)C[C@@H](O[C@H]2CCc3n[nH]cc3C2)[C@H]1OC(F)(F)F

45
C15H21ClF3N3O2
H 2.72 -1.51 0.20
C 2.27 -1.73 -0.77
H -3.44 -0.16 2.27
C -0.95 -0.21 0.08
H -2.28 -1.79 0.62
H -1.07 2.57 3.14
H 1.42 0.25 -0.84
C 1.61 -0.41 -3.45
F 1.75 -0.32 2.25
N -3.16 3.03 3.13
H -0.86 -0.31 2.23
H -3.01 3.81 2.49
C 4.57 -1.98 -2.01
O 0.10 -1.14 -0.05
C -3.38 0.61 1.49
H 1.68 0.68 -3.39
C 0.58 -0.92 -2.44
H -4.23 1.28 1.64
C 1.10 -0.79 -1.01
H -2.29 -1.40 -1.09
C -0.90 0.45 1.45
H -0.88 0.58 -0.67
H 1.87 -2.74 -0.72
F 0.73 0.92 3.67
C 1.23 0.90 2.42
F 2.22 1.78 2.36
H 5.85 -1.76 -3.69
H -3.19 3.42 4.06
H -2.14 1.35 3.81
Cl -3.65 1.11 -1.18
C -2.04 2.09 3.01
C 2.94 -1.01 -3.13
H 1.32 -0.65 -4.47
N 4.95 -1.62 -3.26
C -2.26 -0.97 -0.10
C 3.25 -1.59 -1.89
H -0.35 -0.36 -2.56
C -3.48 -0.10 0.16
H -4.39 -0.69 0.10
H -2.03 2.16 0.88
N 3.98 -1.03 -3.97
O 0.33 1.23 1.50
H 5.25 -2.47 -1.33
C -2.08 1.39 1.66
H 0.36 -1.97 -2.63

Structure: NC[C@@H]1C[C@@H](Cl)C[C@H](O[C@@H]2CCc3n[nH]cc3C2)[C@H]1OC(F)(F)F